Isomers (calculated, isolated molecules, 298.15 K, from a machine-learned potential, ±0.013 eV)

C12H11NO

| isomer | ΔH relative to the lowest isomer listed (eV) |
| --- | --- |
| C#C/C=C/[C@@H](OC=C)c1ccncc1 | 0.047 |
| C#C/C=C\[C@@H](OC=C)c1ccncc1 | 0.000 |

C4H5N3O

| isomer | ΔH relative to the lowest isomer listed (eV) |
| --- | --- |
| OCc1nccnn1 | 0.000 |
| ONc1ncccn1 | 0.086 |
| Cn1nnc2c1OC2 | 2.715 |
| O/N=C/n1ccnc1 | 0.472 |